## Computed conformers (isolated molecules, atoms numbered as in the SMILES, hydrogens last, from a machine-learned potential, ±0.004 eV)

### COC(=O)[C@]12C[C@@]1(NC(=O)N1CCC[C@H]1CCO)CCCCS2

conformer	shape	ΔE (eV)
1	C1-O2-C3-O4 6°; O2-C3-C5-C6 -172°; C6-C7-N8-C9 -132°; C7-N8-C9-O10 -12°; N8-C9-N11-C12 177°; hydrogen bond O18-H···O4 1.93 Å	0.000
2	C1-O2-C3-O4 7°; O2-C3-C5-C6 -166°; C6-C7-N8-C9 -121°; C7-N8-C9-O10 -14°; N8-C9-N11-C12 163°	0.088
3	C1-O2-C3-O4 -3°; O2-C3-C5-C6 144°; C6-C7-N8-C9 77°; C7-N8-C9-O10 -8°; N8-C9-N11-C12 -4°	0.163
4	C1-O2-C3-O4 0°; O2-C3-C5-C6 -59°; C6-C7-N8-C9 -26°; C7-N8-C9-O10 12°; N8-C9-N11-C12 -14°	0.197
5	C1-O2-C3-O4 -3°; O2-C3-C5-C6 143°; C6-C7-N8-C9 73°; C7-N8-C9-O10 -7°; N8-C9-N11-C12 0°	0.254

### COC(=O)[C@]12C[C@H]1[C@H](C(=O)Cc1cncc(Cl)n1)CS2

conformer	shape	ΔE (eV)
1	C1-O2-C3-O4 1°; O2-C3-C5-C6 -139°; C7-C8-C9-O10 -139°; C8-C9-C11-C12 -84°; C9-C11-C12-C13 -42°	0.000
2	C1-O2-C3-O4 1°; O2-C3-C5-C6 -149°; C7-C8-C9-O10 -9°; C8-C9-C11-C12 -82°; C9-C11-C12-C13 -93°	0.107
3	C1-O2-C3-O4 0°; O2-C3-C5-C6 -151°; C7-C8-C9-O10 -3°; C8-C9-C11-C12 -57°; C9-C11-C12-C13 -93°	0.183
4	C1-O2-C3-O4 0°; O2-C3-C5-C6 -153°; C7-C8-C9-O10 -24°; C8-C9-C11-C12 -77°; C9-C11-C12-C13 -89°	0.189
5	C1-O2-C3-O4 1°; O2-C3-C5-C6 -152°; C7-C8-C9-O10 -10°; C8-C9-C11-C12 103°; C9-C11-C12-C13 74°	0.195

### COC(=O)[C@]12C[C@H]1[C@@H]([C@H](O)[C@H]1N[C@@H]3[C@H](CCC[C@H]3S)C[C@H]1N)CS2

conformer	shape	ΔE (eV)
1	C1-O2-C3-O4 0°; O2-C3-C5-C6 -141°; C7-C8-C9-O10 71°; C8-C9-O10-H33 -109°; C8-C9-C11-N12 86°; C9 on C11 equatorial; C18 on C13 equatorial; C15 on C14 equatorial; N22 on C21 axial; N12 on C13 equatorial; C20 on C14 equatorial; S19 on C18 equatorial; hydrogen bond O10-H···N12 2.01 Å; hydrogen bond N22-H···O10 2.27 Å	0.000
2	C1-O2-C3-O4 0°; O2-C3-C5-C6 -144°; C7-C8-C9-O10 68°; C8-C9-O10-H33 -160°; C8-C9-C11-N12 176°; C9 on C11 equatorial; C18 on C13 equatorial; C15 on C14 equatorial; N22 on C21 axial; N12 on C13 equatorial; C20 on C14 equatorial; S19 on C18 equatorial; hydrogen bond O10-H···N12 2.13 Å	0.015
3	C1-O2-C3-O4 1°; O2-C3-C5-C6 -149°; C7-C8-C9-O10 -55°; C8-C9-O10-H33 -98°; C8-C9-C11-N12 76°; C9 on C11 equatorial; C18 on C13 equatorial; C15 on C14 equatorial; N22 on C21 axial; N12 on C13 equatorial; C20 on C14 equatorial; S19 on C18 equatorial; hydrogen bond O10-H···N12 2.14 Å	0.045
4	C1-O2-C3-O4 0°; O2-C3-C5-C6 -146°; C7-C8-C9-O10 -34°; C8-C9-O10-H33 67°; C8-C9-C11-N12 -177°; C9 on C11 equatorial; C18 on C13 equatorial; C15 on C14 equatorial; N22 on C21 axial; N12 on C13 equatorial; C20 on C14 equatorial; S19 on C18 equatorial	0.059
5	C1-O2-C3-O4 0°; O2-C3-C5-C6 -144°; C7-C8-C9-O10 67°; C8-C9-O10-H33 -160°; C8-C9-C11-N12 176°; C9 on C11 equatorial; C18 on C13 equatorial; C15 on C14 equatorial; N22 on C21 axial; N12 on C13 equatorial; C20 on C14 equatorial; S19 on C18 equatorial; hydrogen bond O10-H···N12 2.11 Å	0.060